Calculated enthalpies of isomers (isolated molecules, 298.15 K, ±0.2 kcal/mol):

C8H11NS

{"isomer": "C#C[C@H]1C[C@@H]2NCS[C@@H]2C1", "enthalpy_above_the_lowest_of_these_kcal_per_mol": 0.0}
{"isomer": "C#C[C@@H]1C[C@@H]2NCS[C@@H]2C1", "enthalpy_above_the_lowest_of_these_kcal_per_mol": 1.1}
{"isomer": "C#C[C@@H]1C[C@@H]2NCS[C@H]2C1", "enthalpy_above_the_lowest_of_these_kcal_per_mol": 9.6}
{"isomer": "C#C[C@@H]1C[C@H]2NCS[C@@H]2C1", "enthalpy_above_the_lowest_of_these_kcal_per_mol": 9.7}

C10H19N3S2

{"isomer": "C=C(N(C)C)[C@@]12CNCN[C@H]1SCSC2", "enthalpy_above_the_lowest_of_these_kcal_per_mol": 0.0}
{"isomer": "C=C(N(C)C)[C@@]12CNCN[C@@H]1SCSC2", "enthalpy_above_the_lowest_of_these_kcal_per_mol": 1.3}

C14H24ClNO3S

{"isomer": "COC(=O)[C@@H]1CCS[C@@]2(N)CCC[C@](C)(Cl)OC[C@H]2C1", "enthalpy_above_the_lowest_of_these_kcal_per_mol": 0.0}
{"isomer": "COC(=O)[C@@H]1CCS[C@@]2(N)CCC[C@@](C)(Cl)OC[C@@H]2C1", "enthalpy_above_the_lowest_of_these_kcal_per_mol": 5.1}
{"isomer": "COC(=O)[C@@H]1CCS[C@]2(N)CCC[C@@](C)(Cl)OC[C@H]2C1", "enthalpy_above_the_lowest_of_these_kcal_per_mol": 5.7}
{"isomer": "COC(=O)[C@@H]1CCS[C@@]2(N)CCC[C@](C)(Cl)OC[C@@H]2C1", "enthalpy_above_the_lowest_of_these_kcal_per_mol": 6.0}